Acidities of CC(O)=[N+]=[N-] (calculated, gas phase, 298.15 K, machine-learned potential, ±0.4 kcal/mol):

ion formed,atom,deprotonation enthalpy (kcal/mol)
CC([O-])=[N+]=[N-],O,350.1